# Computed enthalpies of isomers of C15H17N5O2S2 (isolated molecules, 298.15 K, from a machine-learned potential, ±1.4 kJ/mol)

isomer: ΔH relative to the lowest isomer listed (kJ/mol)
CSc1nc(NC(=O)c2c[nH]c3c2CC[C@H](/C=N/O)N3)ccc1S: 0
CSc1nc(NC(=O)c2c[nH]c3c2CC[C@H](/C=N\O)N3)ccc1S: 7